**Heats of reaction, calculated (gas phase, 298.15 K, ±3 to 5 kJ/mol)**

{"reaction": "CCCc1ccc(C(C)C)cc1 -> CC(C)c1ccc(C2CC2)cc1 + [H][H] (hydrogen)", "type": "reverse of the opening of the three-membered ring with hydrogen", "reaction_enthalpy_kj_per_mol": 149.5, "gibbs_energy_of_reaction_kj_per_mol": 118.6}
{"reaction": "CC(C)c1ccc(C2CC2)c([N+](=O)[O-])c1 + O (water) -> CC(C)c1ccc(C2CC2)cc1 + O[N+](=O)[O-] (nitric acid)", "type": "reverse of the nitration of the aromatic ring with nitric acid", "reaction_enthalpy_kj_per_mol": 119.4, "gibbs_energy_of_reaction_kj_per_mol": 113.2}
{"reaction": "CC(C)c1ccc(C2CC2)cc1[N+](=O)[O-] + O (water) -> CC(C)c1ccc(C2CC2)cc1 + O[N+](=O)[O-] (nitric acid)", "type": "reverse of the nitration of the aromatic ring with nitric acid", "reaction_enthalpy_kj_per_mol": 118.8, "gibbs_energy_of_reaction_kj_per_mol": 111.7}
{"reaction": "CC(C)c1ccc(C2CC2)cc1Cl + Cl (hydrogen chloride) -> CC(C)c1ccc(C2CC2)cc1 + ClCl (chlorine)", "type": "reverse of the chlorination of the aromatic ring", "reaction_enthalpy_kj_per_mol": 122.7, "gibbs_energy_of_reaction_kj_per_mol": 119.9}
{"reaction": "CNC(=O)c1oncc1C(=O)c1cnccc1C#CC1CCCC1 + O (water) -> O=C(c1cnccc1C#CC1CCCC1)c1cnoc1C(=O)O + CN (methylamine)", "type": "reverse of the condensation of the acid with methylamine", "reaction_enthalpy_kj_per_mol": 42.4, "gibbs_energy_of_reaction_kj_per_mol": 42.2}
{"reaction": "C#CC1CCCC1 (ethynylcyclopentane) + Cc1ccncc1C(=O)c1cnoc1C(=O)O -> O=C(c1cnccc1C#CC1CCCC1)c1cnoc1C(=O)O + C (methane)", "type": "reverse of the exchange of groups with methane", "reaction_enthalpy_kj_per_mol": -41.5, "gibbs_energy_of_reaction_kj_per_mol": -27.8}
{"reaction": "Cc1cnoc1C(=O)O + O=Cc1cnccc1C#CC1CCCC1 -> O=C(c1cnccc1C#CC1CCCC1)c1cnoc1C(=O)O + C (methane)", "type": "reverse of the exchange of groups with methane", "reaction_enthalpy_kj_per_mol": -34.0, "gibbs_energy_of_reaction_kj_per_mol": -11.7}
{"reaction": "O=C(O)c1onc([N+](=O)[O-])c1C(=O)c1cnccc1C#CC1CCCC1 + O (water) -> O=C(c1cnccc1C#CC1CCCC1)c1cnoc1C(=O)O + O[N+](=O)[O-] (nitric acid)", "type": "reverse of the nitration of the aromatic ring with nitric acid", "reaction_enthalpy_kj_per_mol": 74.8, "gibbs_energy_of_reaction_kj_per_mol": 67.2}
{"reaction": "Sc1cncc(C2(Cl)CC2)c1 + Cl (hydrogen chloride) -> Sc1cncc(C2CC2)c1 + ClCl (chlorine)", "type": "reverse of the chlorination of a saturated carbon", "reaction_enthalpy_kj_per_mol": 114.9, "gibbs_energy_of_reaction_kj_per_mol": 111.7}
{"reaction": "CC(C)c1cncc(S)c1 -> Sc1cncc(C2CC2)c1 + [H][H] (hydrogen)", "type": "reverse of the opening of the three-membered ring with hydrogen", "reaction_enthalpy_kj_per_mol": 153.5, "gibbs_energy_of_reaction_kj_per_mol": 120.2}
{"reaction": "Sc1cncc(C2CC2Cl)c1 + Cl (hydrogen chloride) -> Sc1cncc(C2CC2)c1 + ClCl (chlorine)", "type": "reverse of the chlorination of a saturated carbon", "reaction_enthalpy_kj_per_mol": 112.4, "gibbs_energy_of_reaction_kj_per_mol": 110.2}
{"reaction": "Sc1cnc(Cl)c(C2CC2)c1 + Cl (hydrogen chloride) -> Sc1cncc(C2CC2)c1 + ClCl (chlorine)", "type": "reverse of the chlorination of the aromatic ring", "reaction_enthalpy_kj_per_mol": 125.5, "gibbs_energy_of_reaction_kj_per_mol": 123.1}
{"reaction": "CC(C)(C)c1cc(C2CC2Cl)on1 + Cl (hydrogen chloride) -> CC(C)(C)c1cc(C2CC2)on1 + ClCl (chlorine)", "type": "reverse of the chlorination of a saturated carbon", "reaction_enthalpy_kj_per_mol": 119.3, "gibbs_energy_of_reaction_kj_per_mol": 116.2}
{"reaction": "CC(C)(CCl)c1cc(C2CC2)on1 + Cl (hydrogen chloride) -> CC(C)(C)c1cc(C2CC2)on1 + ClCl (chlorine)", "type": "reverse of the chlorination of a saturated carbon", "reaction_enthalpy_kj_per_mol": 120.5, "gibbs_energy_of_reaction_kj_per_mol": 116.8}
{"reaction": "CC(C)c1cc(C(C)(C)C)no1 -> CC(C)(C)c1cc(C2CC2)on1 + [H][H] (hydrogen)", "type": "reverse of the opening of the three-membered ring with hydrogen", "reaction_enthalpy_kj_per_mol": 157.5, "gibbs_energy_of_reaction_kj_per_mol": 124.1}
{"reaction": "CCCc1cc(C(C)(C)C)no1 -> CC(C)(C)c1cc(C2CC2)on1 + [H][H] (hydrogen)", "type": "reverse of the opening of the three-membered ring with hydrogen", "reaction_enthalpy_kj_per_mol": 152.7, "gibbs_energy_of_reaction_kj_per_mol": 120.7}
{"reaction": "CC(=O)CC(Cl)N(C=O)C[Si](C)(C)C + Cl (hydrogen chloride) -> CC(=O)CCN(C=O)C[Si](C)(C)C + ClCl (chlorine)", "type": "reverse of the chlorination of a saturated carbon", "reaction_enthalpy_kj_per_mol": 128.5, "gibbs_energy_of_reaction_kj_per_mol": 125.0}
{"reaction": "CC(C)=O (acetone) + CCN(C=O)C[Si](C)(C)C -> CC(=O)CCN(C=O)C[Si](C)(C)C + C (methane)", "type": "reverse of the exchange of groups with methane", "reaction_enthalpy_kj_per_mol": -13.7, "gibbs_energy_of_reaction_kj_per_mol": -2.4}
{"reaction": "COC(C)(O)CCN(C=O)C[Si](C)(C)C -> CC(=O)CCN(C=O)C[Si](C)(C)C + CO (methanol)", "type": "reverse of the addition of methanol to the carbonyl group", "reaction_enthalpy_kj_per_mol": 28.3, "gibbs_energy_of_reaction_kj_per_mol": -32.8}
{"reaction": "CC(O)(C#N)CCN(C=O)C[Si](C)(C)C -> CC(=O)CCN(C=O)C[Si](C)(C)C + C#N (hydrogen cyanide)", "type": "reverse of the addition of hydrogen cyanide to the carbonyl group", "reaction_enthalpy_kj_per_mol": 59.0, "gibbs_energy_of_reaction_kj_per_mol": 2.5}
{"reaction": "CC(=O)OC1CC(C(=O)O)C(=O)O1 + CO (methanol) -> COC(=O)C1CC(OC(C)=O)OC1=O + O (water)", "type": "reverse of the hydrolysis of the C(=O)-O bond", "reaction_enthalpy_kj_per_mol": -20.7, "gibbs_energy_of_reaction_kj_per_mol": -17.5}
{"reaction": "CC(=O)OC1CC(C(=O)OCCl)C(=O)O1 + Cl (hydrogen chloride) -> COC(=O)C1CC(OC(C)=O)OC1=O + ClCl (chlorine)", "type": "reverse of the chlorination of a saturated carbon", "reaction_enthalpy_kj_per_mol": 113.8, "gibbs_energy_of_reaction_kj_per_mol": 110.4}
{"reaction": "COC(=O)C1CC(Cl)(OC(C)=O)OC1=O + Cl (hydrogen chloride) -> COC(=O)C1CC(OC(C)=O)OC1=O + ClCl (chlorine)", "type": "reverse of the chlorination of a saturated carbon", "reaction_enthalpy_kj_per_mol": 111.4, "gibbs_energy_of_reaction_kj_per_mol": 107.0}
{"reaction": "CC(=O)O (acetic acid) + COC(=O)C1CC(O)OC1=O -> COC(=O)C1CC(OC(C)=O)OC1=O + O (water)", "type": "reverse of the hydrolysis of the C(=O)-O bond", "reaction_enthalpy_kj_per_mol": 7.7, "gibbs_energy_of_reaction_kj_per_mol": 11.0}
{"reaction": "CC(C)(C)CCNCCN -> CC(C)(C)CC=NCCN + [H][H] (hydrogen)", "type": "reverse of the hydrogenation of the C=N bond", "reaction_enthalpy_kj_per_mol": 78.0, "gibbs_energy_of_reaction_kj_per_mol": 42.1}
{"reaction": "CC(C)(C)C(Cl)C=NCCN + Cl (hydrogen chloride) -> CC(C)(C)CC=NCCN + ClCl (chlorine)", "type": "reverse of the chlorination of a saturated carbon", "reaction_enthalpy_kj_per_mol": 125.2, "gibbs_energy_of_reaction_kj_per_mol": 122.0}
{"reaction": "CC(C)(CCl)CC=NCCN + Cl (hydrogen chloride) -> CC(C)(C)CC=NCCN + ClCl (chlorine)", "type": "reverse of the chlorination of a saturated carbon", "reaction_enthalpy_kj_per_mol": 122.4, "gibbs_energy_of_reaction_kj_per_mol": 119.3}
{"reaction": "CC (ethane) + CC(C)CC=NCCN -> CC(C)(C)CC=NCCN + C (methane)", "type": "reverse of the exchange of groups with methane", "reaction_enthalpy_kj_per_mol": -20.0, "gibbs_energy_of_reaction_kj_per_mol": -13.7}